**Conformers, calculated (gas phase, atoms numbered as in the SMILES, hydrogens last, ±0.1 kcal/mol)**

C=C[C@H](C)c1cccc(/N=C/[C@H]2CCc3nc(OC)cnc3C2)c1

| conformer | shape | relative energy (kcal/mol) |
| --- | --- | --- |
| 1 | C1-C2-C3-C4 2°; C2-C3-C5-C6 -131°; C8-C9-N10-C11 47°; N10-C11-C12-C13 -119°; N16-C17-O18-C19 0° | 0.00 |
| 2 | C1-C2-C3-C4 -116°; C2-C3-C5-C6 -121°; C8-C9-N10-C11 -46°; N10-C11-C12-C13 -3°; N16-C17-O18-C19 0° | 0.43 |
| 3 | C1-C2-C3-C4 -117°; C2-C3-C5-C6 -117°; C8-C9-N10-C11 44°; N10-C11-C12-C13 -124°; N16-C17-O18-C19 -1° | 0.45 |
| 4 | C1-C2-C3-C4 129°; C2-C3-C5-C6 -106°; C8-C9-N10-C11 -49°; N10-C11-C12-C13 112°; N16-C17-O18-C19 0° | 0.48 |
| 5 | C1-C2-C3-C4 -118°; C2-C3-C5-C6 -113°; C8-C9-N10-C11 47°; N10-C11-C12-C13 119°; N16-C17-O18-C19 0° | 0.50 |

C=C[C@H](C)c1cccc(/N=C/[C@@H]2CCc3nc(OC)cnc3C2)c1

| conformer | shape | relative energy (kcal/mol) |
| --- | --- | --- |
| 1 | C1-C2-C3-C4 1°; C2-C3-C5-C6 -132°; C8-C9-N10-C11 -134°; N10-C11-C12-C13 4°; N16-C17-O18-C19 0° | 0.00 |
| 2 | C1-C2-C3-C4 2°; C2-C3-C5-C6 -131°; C8-C9-N10-C11 134°; N10-C11-C12-C13 -121°; N16-C17-O18-C19 -1° | 0.05 |
| 3 | C1-C2-C3-C4 2°; C2-C3-C5-C6 -132°; C8-C9-N10-C11 -135°; N10-C11-C12-C13 -117°; N16-C17-O18-C19 1° | 0.09 |
| 4 | C1-C2-C3-C4 2°; C2-C3-C5-C6 47°; C8-C9-N10-C11 -134°; N10-C11-C12-C13 3°; N16-C17-O18-C19 1° | 0.16 |
| 5 | C1-C2-C3-C4 1°; C2-C3-C5-C6 -131°; C8-C9-N10-C11 49°; N10-C11-C12-C13 121°; N16-C17-O18-C19 0° | 0.21 |

C=C[C@H](C)c1cccc(/N=C\[C@H]2CCc3nc(OC)cnc3C2)c1

| conformer | shape | relative energy (kcal/mol) |
| --- | --- | --- |
| 1 | C1-C2-C3-C4 5°; C2-C3-C5-C6 -126°; C8-C9-N10-C11 119°; N10-C11-C12-C13 111°; N16-C17-O18-C19 0° | 0.00 |
| 2 | C1-C2-C3-C4 1°; C2-C3-C5-C6 47°; C8-C9-N10-C11 -110°; N10-C11-C12-C13 126°; N16-C17-O18-C19 0° | 0.90 |
| 3 | C1-C2-C3-C4 -115°; C2-C3-C5-C6 -67°; C8-C9-N10-C11 82°; N10-C11-C12-C13 123°; N16-C17-O18-C19 0° | 1.56 |
| 4 | C1-C2-C3-C4 -117°; C2-C3-C5-C6 84°; C8-C9-N10-C11 94°; N10-C11-C12-C13 110°; N16-C17-O18-C19 1° | 1.74 |
| 5 | C1-C2-C3-C4 -126°; C2-C3-C5-C6 -163°; C8-C9-N10-C11 -113°; N10-C11-C12-C13 129°; N16-C17-O18-C19 -1° | 1.77 |